Conformers of CS(=O)(=O)CC(=O)CC(N)=O (computed, gas phase, atoms numbered as in the SMILES, hydrogens last, ±0.1 kcal/mol):

conformer  shape                                                                                                                         relative energy (kcal/mol)
1          C1-S2-C5-C6 68°; S2-C5-C6-O7 -95°; C5-C6-C8-C9 33°; C6-C8-C9-N10 -97°; C8-C9-N10-H19 174°; hydrogen bond N10-H···O4 2.16 Å    0.00
2          C1-S2-C5-C6 71°; S2-C5-C6-O7 -88°; C5-C6-C8-C9 70°; C6-C8-C9-N10 123°; C8-C9-N10-H19 -3°                                      0.84
3          C1-S2-C5-C6 -70°; S2-C5-C6-O7 87°; C5-C6-C8-C9 -70°; C6-C8-C9-N10 -155°; C8-C9-N10-H19 -178°                                  0.87
4          C1-S2-C5-C6 -71°; S2-C5-C6-O7 83°; C5-C6-C8-C9 -173°; C6-C8-C9-N10 -21°; C8-C9-N10-H19 176°; hydrogen bond N10-H···O7 1.99 Å  1.23
5          C1-S2-C5-C6 175°; S2-C5-C6-O7 -127°; C5-C6-C8-C9 50°; C6-C8-C9-N10 -159°; C8-C9-N10-H19 173°                                  1.99